Conformers, computed (gas phase, atoms numbered as in the SMILES, hydrogens last, ±0.4 kJ/mol)

**OC/C(=N/[C@@]1(/C=N\O)CCO1)c1nnon1**

conformer: shape, relative energy (kJ/mol)
1: H17-O1-C2-C3 6°; O1-C2-C3-N4 -3°; C3-N4-C5-C6 96°; N4-C5-C6-N7 74°; C6-N7-O8-H21 180°; hydrogen bond O1-H···N4 2.01 Å, 0.00
2: H17-O1-C2-C3 4°; O1-C2-C3-N4 -2°; C3-N4-C5-C6 119°; N4-C5-C6-N7 75°; C6-N7-O8-H21 179°; hydrogen bond O1-H···N4 2.02 Å, 2.49
3: H17-O1-C2-C3 7°; O1-C2-C3-N4 -3°; C3-N4-C5-C6 94°; N4-C5-C6-N7 75°; C6-N7-O8-H21 180°; hydrogen bond O1-H···N4 2.03 Å, 2.70
4: H17-O1-C2-C3 3°; O1-C2-C3-N4 -3°; C3-N4-C5-C6 100°; N4-C5-C6-N7 177°; C6-N7-O8-H21 179°; hydrogen bond O1-H···N4 2.03 Å, 5.58

**OC/C(=N\[C@@]1(/C=N\O)CCO1)c1nnon1**

1: H17-O1-C2-C3 77°; O1-C2-C3-N4 -31°; C3-N4-C5-C6 91°; N4-C5-C6-N7 75°; C6-N7-O8-H21 -179°; hydrogen bond O1-H···O11 1.82 Å, 0.00
2: H17-O1-C2-C3 -71°; O1-C2-C3-N4 87°; C3-N4-C5-C6 85°; N4-C5-C6-N7 73°; C6-N7-O8-H21 -180°; hydrogen bond O1-H···O11 2.01 Å, 2.43
3: H17-O1-C2-C3 82°; O1-C2-C3-N4 -38°; C3-N4-C5-C6 97°; N4-C5-C6-N7 175°; C6-N7-O8-H21 180°; hydrogen bond O1-H···O11 1.85 Å, 4.29
4: H17-O1-C2-C3 -72°; O1-C2-C3-N4 90°; C3-N4-C5-C6 85°; N4-C5-C6-N7 72°; C6-N7-O8-H21 -180°; hydrogen bond O1-H···O11 2.04 Å, 6.60
5: H17-O1-C2-C3 -73°; O1-C2-C3-N4 -129°; C3-N4-C5-C6 83°; N4-C5-C6-N7 74°; C6-N7-O8-H21 180°; hydrogen bond O1-H···N16 2.21 Å, 8.64

**OC/C(=N/O)[C@@H]1CCC[C@@H](CNc2cnoc2)SCC1**

1: H21-O1-C2-C3 -3°; O1-C2-C3-N4 4°; C3-N4-O5-H24 -178°; C2-C3-C6-C7 91°; C9-C10-C11-N12 -170°; hydrogen bond O1-H···N4 2.01 Å, 0.00
2: H21-O1-C2-C3 66°; O1-C2-C3-N4 -106°; C3-N4-O5-H24 177°; C2-C3-C6-C7 39°; C9-C10-C11-N12 -174°, 8.00
3: H21-O1-C2-C3 -64°; O1-C2-C3-N4 102°; C3-N4-O5-H24 180°; C2-C3-C6-C7 37°; C9-C10-C11-N12 -168°, 9.00
4: H21-O1-C2-C3 -66°; O1-C2-C3-N4 106°; C3-N4-O5-H24 179°; C2-C3-C6-C7 53°; C9-C10-C11-N12 -175°, 9.57
5: H21-O1-C2-C3 6°; O1-C2-C3-N4 -4°; C3-N4-O5-H24 -178°; C2-C3-C6-C7 90°; C9-C10-C11-N12 68°; hydrogen bond O1-H···N4 2.00 Å, 10.93

**OC/C(=N\O)c1cnc(Cl)[nH]1**

1: H12-O1-C2-C3 -61°; O1-C2-C3-N4 63°; C3-N4-O5-H15 -180°; C2-C3-C6-C7 2°; hydrogen bond O1-H···O5 2.12 Å, 0.00
2: H12-O1-C2-C3 57°; O1-C2-C3-N4 106°; C3-N4-O5-H15 180°; C2-C3-C6-C7 -10°, 9.79
3: H12-O1-C2-C3 -76°; O1-C2-C3-N4 130°; C3-N4-O5-H15 -178°; C2-C3-C6-C7 -158°; hydrogen bond N11-H···O1 2.11 Å, 10.68
4: H12-O1-C2-C3 65°; O1-C2-C3-N4 48°; C3-N4-O5-H15 -20°; C2-C3-C6-C7 4°; hydrogen bond O5-H···O1 1.86 Å, 16.98
5: H12-O1-C2-C3 -63°; O1-C2-C3-N4 67°; C3-N4-O5-H15 180°; C2-C3-C6-C7 -149°; hydrogen bond O1-H···O5 2.20 Å, 17.25

**OC/C(=N/O)c1ncc[nH]1**

1: H11-O1-C2-C3 62°; O1-C2-C3-N4 124°; C3-N4-O5-H14 179°; C2-C3-C6-N7 3°; hydrogen bond O1-H···N7 2.09 Å; hydrogen bond N10-H···O5 2.04 Å, 0.00
2: H11-O1-C2-C3 -68°; O1-C2-C3-N4 128°; C3-N4-O5-H14 -4°; C2-C3-C6-N7 -169°; hydrogen bond O5-H···N7 1.77 Å; hydrogen bond N10-H···O1 2.18 Å, 8.20
3: H11-O1-C2-C3 -6°; O1-C2-C3-N4 2°; C3-N4-O5-H14 179°; C2-C3-C6-N7 1°; hydrogen bond O1-H···N4 2.03 Å; hydrogen bond N10-H···O5 2.05 Å, 10.29
4: H11-O1-C2-C3 0°; O1-C2-C3-N4 1°; C3-N4-O5-H14 -1°; C2-C3-C6-N7 -179°; hydrogen bond O1-H···N4 1.99 Å; hydrogen bond O5-H···N7 1.77 Å, 20.29

**OC/C(=N\O)c1ncc[nH]1**

1: H11-O1-C2-C3 -54°; O1-C2-C3-N4 -138°; C3-N4-O5-H14 178°; C2-C3-C6-N7 0°; hydrogen bond O1-H···N7 2.00 Å, 0.00
2: H11-O1-C2-C3 61°; O1-C2-C3-N4 -60°; C3-N4-O5-H14 -180°; C2-C3-C6-N7 2°; hydrogen bond O1-H···O5 2.11 Å, 7.99
3: H11-O1-C2-C3 70°; O1-C2-C3-N4 46°; C3-N4-O5-H14 -19°; C2-C3-C6-N7 5°; hydrogen bond O5-H···O1 1.84 Å, 17.90
4: H11-O1-C2-C3 -73°; O1-C2-C3-N4 125°; C3-N4-O5-H14 180°; C2-C3-C6-N7 -157°; hydrogen bond N10-H···O1 2.10 Å, 29.46